## Effects of one substituent, computed (gas phase, 298.15 K, machine-learned potential, ±0.02 eV)

### Bond dissociation enthalpy

| substituent | molecule | product | bond dissociation enthalpy (eV) |
| --- | --- | --- | --- |
| 2-furyl | O=C(OCCO)OCc1ccco1 | [O]C(=O)OCCO + [CH2]c1ccco1 | 3.165 |
| H | COC(=O)OCCO | [CH3] + [O]C(=O)OCCO | 3.826 |
| methylsulfinyl | CS(=O)COC(=O)OCCO | [CH2]S(C)=O + [O]C(=O)OCCO | 3.855 |
| phenoxy | O=C(OCCO)OCOc1ccccc1 | [O]C(=O)OCCO + [CH2]Oc1ccccc1 | 3.883 |
| tert-butyl | CC(C)(C)COC(=O)OCCO | [CH2]C(C)(C)C + [O]C(=O)OCCO | 3.974 |
| fluoro | O=C(OCF)OCCO | [O]C(=O)OCCO + [CH2]F | 4.105 |

| substituent | molecule | product | bond dissociation enthalpy (eV) |
| --- | --- | --- | --- |
| phenyl | CC(C)CCCCCc1ccccc1 | CC(C)CC[CH]CCc1ccccc1 + [H] | 4.253 |
| hydroxymethyl | CC(C)CCCCCCO | CC(C)CC[CH]CCCO + [H] | 4.259 |
| methyl | CCCCCCC(C)C | CCC[CH]CCC(C)C + [H] | 4.261 |
| isopropyl | CC(C)CCCCCC(C)C | CC(C)CC[CH]CCC(C)C + [H] | 4.262 |
| acetamido | CC(=O)NCCCCCC(C)C | CC(=O)NCC[CH]CCC(C)C + [H] | 4.269 |
| benzyl | CC(C)CCCCCCc1ccccc1 | CC(C)CC[CH]CCCc1ccccc1 + [H] | 4.276 |
| mercapto | CC(C)CCCCCS | CC(C)CC[CH]CCS + [H] | 4.278 |
| methylthio | CSCCCCCC(C)C | CSCC[CH]CCC(C)C + [H] | 4.278 |
| formyl | CC(C)CCCCCC=O | CC(C)CC[CH]CCC=O + [H] | 4.282 |
| methoxy | COCCCCCC(C)C | COCC[CH]CCC(C)C + [H] | 4.284 |
| aminomethyl | CC(C)CCCCCCN | CC(C)CC[CH]CCCN + [H] | 4.286 |
| acetyl | CC(=O)CCCCCC(C)C | CC(=O)CC[CH]CCC(C)C + [H] | 4.287 |
| cyclopropyl | CC(C)CCCCCC1CC1 | CC(C)CC[CH]CCC1CC1 + [H] | 4.287 |
| vinyl | C=CCCCCCC(C)C | C=CCC[CH]CCC(C)C + [H] | 4.288 |
| H | CCCCCC(C)C | CC[CH]CCC(C)C + [H] | 4.289 |
| nitro | CC(C)CCCCC[N+](=O)[O-] | CC(C)CC[CH]CC[N+](=O)[O-] + [H] | 4.290 |
| ethyl | CCCCCCCC(C)C | CCCC[CH]CCC(C)C + [H] | 4.290 |
| amino | CC(C)CCCCCN | CC(C)CC[CH]CCN + [H] | 4.292 |
| tert-butyl | CC(C)CCCCCC(C)(C)C | CC(C)CC[CH]CCC(C)(C)C + [H] | 4.292 |
| hydroxy | CC(C)CCCCCO | CC(C)CC[CH]CCO + [H] | 4.293 |
| ethynyl | C#CCCCCCC(C)C | C#CCC[CH]CCC(C)C + [H] | 4.294 |
| chloro | CC(C)CCCCCCl | CC(C)CC[CH]CCCl + [H] | 4.299 |
| trifluoromethyl | CC(C)CCCCCC(F)(F)F | CC(C)CC[CH]CCC(F)(F)F + [H] | 4.300 |
| carboxy | CC(C)CCCCCC(=O)O | CC(C)CC[CH]CCC(=O)O + [H] | 4.302 |
| acetoxy | CC(=O)OCCCCCC(C)C | CC(=O)OCC[CH]CCC(C)C + [H] | 4.303 |
| methoxycarbonyl | COC(=O)CCCCCC(C)C | COC(=O)CC[CH]CCC(C)C + [H] | 4.304 |
| bromo | CC(C)CCCCCBr | CC(C)CC[CH]CCBr + [H] | 4.304 |
| methylsulfonyl | CC(C)CCCCCS(C)(=O)=O | CC(C)CC[CH]CCS(C)(=O)=O + [H] | 4.306 |
| cyano | CC(C)CCCCCC#N | CC(C)CC[CH]CCC#N + [H] | 4.308 |
| carbamoyl | CC(C)CCCCCC(N)=O | CC(C)CC[CH]CCC(N)=O + [H] | 4.309 |
| dimethylamino | CC(C)CCCCCN(C)C | CC(C)CC[CH]CCN(C)C + [H] | 4.313 |
| fluoro | CC(C)CCCCCF | CC(C)CC[CH]CCF + [H] | 4.318 |

### Proton affinity

| substituent | molecule | product | proton affinity (eV) |
| --- | --- | --- | --- |
| cyano | N#CN1CCN(CO)CC1 | N#C[NH+]1CCN(CO)CC1 | 8.477 |
| nitro | O=[N+]([O-])N1CCN(CO)CC1 | O=[N+]([O-])[NH+]1CCN(CO)CC1 | 8.762 |
| trifluoromethyl | OCN1CCN(C(F)(F)F)CC1 | OCN1CC[NH+](C(F)(F)F)CC1 | 9.027 |
| fluoro | OCN1CCN(F)CC1 | OCN1CC[NH+](F)CC1 | 9.196 |
| chloro | OCN1CCN(Cl)CC1 | OCN1CC[NH+](Cl)CC1 | 9.280 |
| ethynyl | C#CN1CCN(CO)CC1 | C#C[NH+]1CCN(CO)CC1 | 9.332 |
| mercapto | OCN1CCN(S)CC1 | OCN1CC[NH+](S)CC1 | 9.477 |
| bromo | OCN1CCN(Br)CC1 | OCN1CC[NH+](Br)CC1 | 9.481 |
| hydroxy | OCN1CCN(O)CC1 | OCN1CC[NH+](O)CC1 | 9.568 |
| methylthio | CSN1CCN(CO)CC1 | CS[NH+]1CCN(CO)CC1 | 9.668 |
| acetoxy | CC(=O)ON1CCN(CO)CC1 | CC(=O)O[NH+]1CCN(CO)CC1 | 9.794 |
| acetamido | CC(=O)NN1CCN(CO)CC1 | CC(=O)N[NH+]1CCN(CO)CC1 | 9.805 |
| amino | NN1CCN(CO)CC1 | N[NH+]1CCN(CO)CC1 | 9.843 |
| H | OCN1CCNCC1 | OCN1CC[NH2+]CC1 | 9.918 |
| dimethylamino | CN(C)N1CCN(CO)CC1 | CN(C)[NH+]1CCN(CO)CC1 | 10.018 |
| cyclopropyl | OCN1CCN(C2CC2)CC1 | OCN1CC[NH+](C2CC2)CC1 | 10.051 |
| vinyl | C=CN1CCN(CO)CC1 | C=C[NH+]1CCN(CO)CC1 | 10.052 |
| methyl | CN1CCN(CO)CC1 | C[NH+]1CCN(CO)CC1 | 10.062 |
| ethyl | CCN1CCN(CO)CC1 | CC[NH+]1CCN(CO)CC1 | 10.120 |
| aminomethyl | NCN1CCN(CO)CC1 | NC[NH+]1CCN(CO)CC1 | 10.177 |
| benzyl | OCN1CCN(Cc2ccccc2)CC1 | OCN1CC[NH+](Cc2ccccc2)CC1 | 10.192 |
| tert-butyl | CC(C)(C)N1CCN(CO)CC1 | CC(C)(C)[NH+]1CCN(CO)CC1 | 10.332 |